**Proton affinities of CSc1coc(N(C)C)n1 (computed, gas phase, 298.15 K, from a machine-learned potential, ±0.02 eV)**

ion formed: atom, proton affinity (eV)
CSc1coc(N(C)C)[nH+]1: N, 9.893
CSc1coc([NH+](C)C)n1: N, 9.087
C[SH+]c1coc(N(C)C)n1: S, 8.889